Computed reaction thermochemistry (isolated molecules, 298.15 K, ±0.6 kcal/mol)

reaction: reaction enthalpy (kcal/mol)
NC=CP + Cl → NC(Cl)CP: -13.2
NC=CP + Cl → NCC(P)Cl: -6.7
C#CC1C=C1C(F)(F)F + C → C#C + CC1C=C1C(F)(F)F: 5.6
C#CC1C=C1C(F)(F)F + C → C#CC1C=C1C + FC(F)F: -1.2
O=CCCC(=O)C(=O)O + ClCl → O=CCC(Cl)C(=O)C(=O)O + Cl: -24.8
O=CCCC(=O)C(=O)O → O=CCCC=O + O=C=O: -6.4
CCC(CF)=NC + ClCl → CN=C(CF)CCCl + Cl: -28.1
CCC(CF)=NC + [H][H] → CCC(CF)NC: -21.8
COc1nnc(NN)s1 + ClCl → NNc1nnc(OCCl)s1 + Cl: -27.5
C1NCC2CCC2S1 + [H][H] → CC1CNCSC1C: -39.3
C1NCC2CCC2S1 + ClCl → ClC1CC2CNCSC12 + Cl: -34.2
C=C(C(N)=O)C1CC1 + Cl → CC(Cl)(C(N)=O)C1CC1: -15.3
C=C(C(N)=O)C1CC1 + Br → CC(Br)(C(N)=O)C1CC1: -16.7
NC(=O)C1CCCSC1 + O → N + O=C(O)C1CCCSC1: 0.9
NC(=O)C1CCCSC1 + C → CC1CCCSC1 + NC=O: 7.6
NCC=CCBr + C=CC=C → NCC1CC=CCC1CBr: -39.5
NCC=CCBr + Br → NCCC(Br)CBr: -17.3
CC(=O)C=C(O)C1CO1 + NO → CC(C=C(O)C1CO1)=NO + O: -7.4
CC(=O)C=C(O)C1CO1 + Br → CC(=O)C(Br)C(O)C1CO1: 0.2
c1ncc(C2CO2)s1 + O[N+](=O)[O-] → O=[N+]([O-])c1ncsc1C1CO1 + O: -27.2
c1ncc(C2CO2)s1 + ClCl → ClC1OC1c1cncs1 + Cl: -30.4
CS(=O)CC=NO + [H][H] → CS(=O)CCNO: -16.1
CS(=O)CC=NO + C → CC=NO + CS(C)=O: 2.1